## Conformers, computed (gas phase, atoms numbered as in the SMILES, hydrogens last, ±0.1 kcal/mol)

### CC(=O)c1cccc(Cl)c1

conformer: shape, ΔE (kcal/mol)
1: C1-C2-C4-C5 -179°, 0.00
2: C1-C2-C4-C5 0°, 0.09

### CC(=O)c1cccc(N(C)C)c1

1: C1-C2-C4-C5 2°; C7-C8-N9-C10 19°, 0.00
2: C1-C2-C4-C5 178°; C7-C8-N9-C10 17°, 0.73
3: C1-C2-C4-C5 -180°; C7-C8-N9-C10 -177°, 1.17

### CC(=O)c1cccc(N)c1

1: C1-C2-C4-C5 2°; C7-C8-N9-H17 159°, 0.00
2: C1-C2-C4-C5 -178°; C7-C8-N9-H17 -25°, 0.65

### CC(=O)c1cccc(O)c1

1: C1-C2-C4-C5 1°; C7-C8-O9-H17 -180°, 0.00
2: C1-C2-C4-C5 179°; C7-C8-O9-H17 -1°, 0.77
3: C1-C2-C4-C5 -1°; C7-C8-O9-H17 0°, 0.89
4: C1-C2-C4-C5 -180°; C7-C8-O9-H17 180°, 1.04

### CC(=O)c1cccc(OC(F)(F)F)c1

1: C1-C2-C4-C5 -179°; C7-C8-O9-C10 -91°; C8-O9-C10-F11 -60°, 0.00
2: C1-C2-C4-C5 -1°; C7-C8-O9-C10 -180°; C8-O9-C10-F11 -61°, 0.28
3: C1-C2-C4-C5 180°; C7-C8-O9-C10 -180°; C8-O9-C10-F11 -61°, 0.38
4: C1-C2-C4-C5 0°; C7-C8-O9-C10 0°; C8-O9-C10-F11 -180°, 0.47
5: C1-C2-C4-C5 180°; C7-C8-O9-C10 -1°; C8-O9-C10-F11 -60°, 0.48

### CC(C)(C)c1cccc(-c2ccc(N)cc2)c1

1: C1-C2-C5-C6 -121°; C8-C9-C10-C11 -37°; C12-C13-N14-H32 28°, 0.00
2: C1-C2-C5-C6 -61°; C8-C9-C10-C11 -38°; C12-C13-N14-H32 27°, 0.03
3: C1-C2-C5-C6 178°; C8-C9-C10-C11 -37°; C12-C13-N14-H32 -26°, 0.05